# Acidities, calculated (isolated molecules, 298.15 K, ±0.5 kcal/mol)

## FC(F)(F)C1OC1S

ion formed: atom | deprotonation enthalpy (kcal/mol)
FC(F)(F)C1OC1[S-]: S | 333.2

## O=C1OC(CO)CC1Cl

O=C1OC(CO)C[C-]1Cl: C | 355.2
O=C1OC(C[O-])CC1Cl: O | 355.6

## O=C(Cc1ccco1)c1ccc(C(F)(F)F)cc1

O=C([CH-]c1ccco1)c1ccc(C(F)(F)F)cc1: C | 336.8

## CC(=O)Nc1cccc(C=O)c1[N+](=O)[O-]

CC(=O)[N-]c1cccc(C=O)c1[N+](=O)[O-]: N | 333.0
[CH2-]C(=O)Nc1cccc(C=O)c1[N+](=O)[O-]: C | 351.5

## OCCN=CC=CC(F)F

[O-]CCN=CC=CC(F)F: O | 365.3

## N#Cc1c[nH]c2cc(O)ccc12

N#Cc1c[n-]c2cc(O)ccc12: N | 332.1
N#Cc1c[nH]c2cc([O-])ccc12: O | 340.4

## CS(=O)(=O)C(O)(C(=O)OCC(F)F)n1ncnc1OC(F)(F)F

CS(=O)(=O)C([O-])(C(=O)OCC(F)F)n1ncnc1OC(F)(F)F: O | 320.2
[CH2-]S(=O)(=O)C(O)(C(=O)OCC(F)F)n1ncnc1OC(F)(F)F: C | 341.9